Isomers (calculated, gas phase, 298.15 K, machine-learned potential, ±1.7 kJ/mol):

**C10H12F4N2O7S**

{"isomer": "CC(=O)[C@H](C)O[C@@](O)([C@H](Oc1onnc1F)S(C)(=O)=O)C(F)(F)F", "delta_h_relative_to_the_lowest_isomer_listed_kj_per_mol": 0.0}
{"isomer": "CC(=O)[C@H](C)O[C@](O)([C@H](Oc1onnc1F)S(C)(=O)=O)C(F)(F)F", "delta_h_relative_to_the_lowest_isomer_listed_kj_per_mol": 15.2}
{"isomer": "CC(=O)[C@H](C)O[C@@](O)([C@@H](Oc1onnc1F)S(C)(=O)=O)C(F)(F)F", "delta_h_relative_to_the_lowest_isomer_listed_kj_per_mol": 21.4}
{"isomer": "CC(=O)[C@H](C)O[C@](O)([C@@H](Oc1onnc1F)S(C)(=O)=O)C(F)(F)F", "delta_h_relative_to_the_lowest_isomer_listed_kj_per_mol": 6.5}

**C8H12BrNO3S**

{"isomer": "CC(C)(c1ccoc1)[C@H](Br)S(N)(=O)=O", "delta_h_relative_to_the_lowest_isomer_listed_kj_per_mol": 0.0}
{"isomer": "CC(C)(C)c1c(S(C)(=O)=O)noc1Br", "delta_h_relative_to_the_lowest_isomer_listed_kj_per_mol": 128.6}

**C4H7FN2O2S**

{"isomer": "COC(=O)NC(=S)NCF", "delta_h_relative_to_the_lowest_isomer_listed_kj_per_mol": 0.0}
{"isomer": "CC(=O)ONC(=S)NCF", "delta_h_relative_to_the_lowest_isomer_listed_kj_per_mol": 172.7}

**C6H10O**

{"isomer": "CC[C@H]1C=C(O)C1", "delta_h_relative_to_the_lowest_isomer_listed_kj_per_mol": 0.0}
{"isomer": "COC[C@H]1C=CC1", "delta_h_relative_to_the_lowest_isomer_listed_kj_per_mol": 79.0}
{"isomer": "COCC1=CCC1", "delta_h_relative_to_the_lowest_isomer_listed_kj_per_mol": 75.5}
{"isomer": "OCCC1=CCC1", "delta_h_relative_to_the_lowest_isomer_listed_kj_per_mol": 25.9}
{"isomer": "OCC[C@H]1C=CC1", "delta_h_relative_to_the_lowest_isomer_listed_kj_per_mol": 40.4}